Electron affinities of radicals (calculated, gas phase, 298.15 K, ±0.02 eV)

radical	anion	electron affinity (eV)
O=C([N]CF)c1cccc(C(F)(F)F)c1	O=C([N-]CF)c1cccc(C(F)(F)F)c1	3.599
[NH]C1C=CCCC1	[NH-]C1C=CCCC1	0.858
[O]P(=O)(O)c1ccc(Br)cc1	O=P([O-])(O)c1ccc(Br)cc1	4.566
COC1=Cc2cccc(Br)c2[N]1	COc1cc2cccc(Br)c2[n-]1	2.578
N#C[C]1CCCCC1C(F)(F)F	N#C[C-]1CCCCC1C(F)(F)F	1.744